**Calculated conformers (gas phase, atoms numbered as in the SMILES, hydrogens last, ±0.004 eV)**

COC(=O)[C@H]1CO[C@H](NS(=O)(=O)[C@@]2(Br)CCCO[C@@H]2CN)CCS1:

conformer: shape, energy above the lowest (eV)
1: C1-O2-C3-O4 -3°; O2-C3-C5-C6 141°; O7-C8-N9-S10 112°; C8-N9-S10-O11 32°; N9-S10-C13-Br14 61°; S10 on C13 equatorial; Br14 on C13 axial; C20 on C19 equatorial; hydrogen bond N9-H···N21 1.85 Å, 0.000
2: C1-O2-C3-O4 -3°; O2-C3-C5-C6 144°; O7-C8-N9-S10 77°; C8-N9-S10-O11 -143°; N9-S10-C13-Br14 58°; hydrogen bond N21-H···O4 2.24 Å, 0.090
3: C1-O2-C3-O4 -3°; O2-C3-C5-C6 145°; O7-C8-N9-S10 74°; C8-N9-S10-O11 -137°; N9-S10-C13-Br14 57°, 0.246
4: C1-O2-C3-O4 1°; O2-C3-C5-C6 -76°; O7-C8-N9-S10 71°; C8-N9-S10-O11 10°; N9-S10-C13-Br14 61°, 0.264
5: C1-O2-C3-O4 3°; O2-C3-C5-C6 -51°; O7-C8-N9-S10 81°; C8-N9-S10-O11 -136°; N9-S10-C13-Br14 -55°; S10 on C13 axial; Br14 on C13 equatorial; C20 on C19 axial, 0.280

CCOC[C@@H]1CC[C@H](/C=C/[C@H]2C[C@H](N)CCO2)CC1:

1: C1-C2-O3-C4 180°; C2-O3-C4-C5 -179°; O3-C4-C5-C6 -61°; C7-C8-C9-C10 125°; C9-C10-C11-C12 12°; C4 on C5 equatorial; C9 on C8 axial; C10 on C11 equatorial; N14 on C13 axial, 0.000
2: C1-C2-O3-C4 -170°; C2-O3-C4-C5 112°; O3-C4-C5-C6 59°; C7-C8-C9-C10 -136°; C9-C10-C11-C12 119°; C4 on C5 equatorial; C9 on C8 axial; C10 on C11 equatorial; N14 on C13 axial, 0.035
3: C1-C2-O3-C4 -73°; C2-O3-C4-C5 -172°; O3-C4-C5-C6 -176°; C7-C8-C9-C10 -135°; C9-C10-C11-C12 -121°; C4 on C5 equatorial; C9 on C8 axial; C10 on C11 equatorial; N14 on C13 axial, 0.071
4: C1-C2-O3-C4 79°; C2-O3-C4-C5 -180°; O3-C4-C5-C6 -60°; C7-C8-C9-C10 -134°; C9-C10-C11-C12 -119°; C4 on C5 equatorial; C9 on C8 axial; C10 on C11 equatorial; N14 on C13 axial, 0.077
5: C1-C2-O3-C4 -76°; C2-O3-C4-C5 -177°; O3-C4-C5-C6 62°; C7-C8-C9-C10 -133°; C9-C10-C11-C12 -116°; C4 on C5 equatorial; C9 on C8 axial; C10 on C11 equatorial; N14 on C13 axial, 0.083

CCOC[C@@H]1CC[C@H](/C=C/[C@H]2C[C@@H](N)CCO2)CC1:

1: C1-C2-O3-C4 180°; C2-O3-C4-C5 178°; O3-C4-C5-C6 62°; C7-C8-C9-C10 9°; C9-C10-C11-C12 -121°; C4 on C5 equatorial; C9 on C8 axial; C10 on C11 equatorial; N14 on C13 equatorial, 0.000
2: C1-C2-O3-C4 -180°; C2-O3-C4-C5 180°; O3-C4-C5-C6 -176°; C7-C8-C9-C10 120°; C9-C10-C11-C12 8°; C4 on C5 equatorial; C9 on C8 axial; C10 on C11 equatorial; N14 on C13 equatorial, 0.003
3: C1-C2-O3-C4 180°; C2-O3-C4-C5 -180°; O3-C4-C5-C6 -62°; C7-C8-C9-C10 -133°; C9-C10-C11-C12 12°; C4 on C5 equatorial; C9 on C8 axial; C10 on C11 equatorial; N14 on C13 equatorial, 0.013
4: C1-C2-O3-C4 74°; C2-O3-C4-C5 175°; O3-C4-C5-C6 -176°; C7-C8-C9-C10 -136°; C9-C10-C11-C12 -121°; C4 on C5 equatorial; C9 on C8 axial; C10 on C11 equatorial; N14 on C13 equatorial, 0.032
5: C1-C2-O3-C4 -73°; C2-O3-C4-C5 -173°; O3-C4-C5-C6 -175°; C7-C8-C9-C10 12°; C9-C10-C11-C12 -120°; C4 on C5 equatorial; C9 on C8 axial; C10 on C11 equatorial; N14 on C13 equatorial, 0.047